**Computed proton affinities of CC#CP(C)C (gas phase, 298.15 K, ±0.4 kcal/mol)**

| ion formed | atom | proton affinity (kcal/mol) |
| --- | --- | --- |
| CC#C[PH+](C)C | P | 226.2 |